Bonds broken and formed, calculated (isolated molecules, 298.15 K, bond dissociation enthalpies in kJ/mol, machine-learned potential, ±2 kJ/mol)

CC1SCCc2ccccc21 + Cl (hydrogen chloride) -> CC1(Cl)SCCc2ccccc21 + [H][H] (hydrogen); broken C-H in CC1SCCc2ccccc21 331, Cl-H in Cl (hydrogen chloride) 431; formed C-Cl in CC1(Cl)SCCc2ccccc21 267, H-H in [H][H] (hydrogen) 435; ΔH 762 - 702 = 60 kJ/mol